## Computed enthalpies of isomers (gas phase, 298.15 K)

### C4H4F4 (±0.8 kJ/mol)

isomer           relative enthalpy (kJ/mol)
FC/C=C/C(F)(F)F  0
FC/C=C\C(F)(F)F  24

### C8H14F2O2Si (±1 kJ/mol)

isomer                          relative enthalpy (kJ/mol)
C[Si](C)(C)/C(O)=C/C(=O)CC(F)F  0
C[Si](C)(C)/C(O)=C\C(=O)CC(F)F  30

### C9H18O3S (±1 kJ/mol)

isomer                      relative enthalpy (kJ/mol)
CS[C@@]1(CCO)CC[C@@H]1OCCO  0
CS[C@@]1(CCO)CC[C@H]1OCCO   3

### C11H20ClN9 (±1.3 kJ/mol)

isomer                                                        relative enthalpy (kJ/mol)
NN[C@@]12CCC[C@@]13[C@@H](NC2)N[C@@H](Cl)[C@@H]3CNc1nnn[nH]1  0
NN[C@@]12CCC[C@]13[C@@H](NC2)N[C@@H](Cl)[C@H]3CNc1nnn[nH]1    1
NN[C@@]12CCC[C@]13[C@@H](NC2)N[C@@H](Cl)[C@@H]3CNc1nnn[nH]1   7
NN[C@@]12CCC[C@@]13[C@H](NC2)N[C@@H](Cl)[C@@H]3CNc1nnn[nH]1   219

### C7H8O2S (±0.8 kJ/mol)

isomer           relative enthalpy (kJ/mol)
O/C=C\OCc1cccs1  0
O/C=C/OCc1cccs1  19

### C10H13F3O2 (±3 kJ/mol)

isomer                                   relative enthalpy (kJ/mol)
C=C[C@H](C[C@H](C=C)C(=O)OC)C(F)(F)F     0
O=C[C@@H]1CCC[C@@H]2C[C@]2(OC(F)(F)F)C1  9
C=C[C@@H](OC/C=C/C(=C)C)OC(F)(F)F        101

### C11H17F2N5O2Si (±1.3 kJ/mol)

isomer                                      relative enthalpy (kJ/mol)
CNc1ncc([Si@@](CF)(CCO)CC[C@@H](F)OC#N)nn1  0
CNc1ncc([Si@@](CF)(CCO)CC[C@H](F)OC#N)nn1   2

### C4H9NO2 (±0.7 kJ/mol)

isomer      relative enthalpy (kJ/mol)
COC/C=N/CO  0
COC/C=N\CO  11